## Bond strengths of Oc1ccc2ccc(F)nc2c1, computed (gas phase, 298.15 K, ±2 kJ/mol)

bond,radicals formed,bond dissociation enthalpy (kJ/mol)
C-O,hydroxyl radical ([OH]) + Fc1ccc2cc[c]cc2n1,471
C-F,Oc1ccc2cc[c]nc2c1 + fluorine atom ([F]),528
O-H,[O]c1ccc2ccc(F)nc2c1 + hydrogen atom ([H]),372
C-H,Oc1[c]cc2ccc(F)nc2c1 + hydrogen atom ([H]),479
C-H,Oc1c[c]c2ccc(F)nc2c1 + hydrogen atom ([H]),474
C-H,Oc1ccc2[c]cc(F)nc2c1 + hydrogen atom ([H]),474
C-H,Oc1ccc2c[c]c(F)nc2c1 + hydrogen atom ([H]),482
C-H,Oc1[c]c2nc(F)ccc2cc1 + hydrogen atom ([H]),486